Bond lengths and angles (computed, gas phase, atoms numbered as in the SMILES, hydrogens last)

NC(=O)C/C=C\C(=O)C[N+](=O)[O-]:

bond	length (Å)
N1-C2	1.353
C2=O3	1.214
C2-C4	1.530
C4-C5	1.495
C5=C6	1.343
C6-C7	1.468
C7=O8	1.217
C7-C9	1.527
C9-N10	1.486
N10=O11	1.220
N10-O12	1.222
N1-H13	1.003
N1-H14	1.006
C4-H15	1.087
C4-H16	1.087
C5-H17	1.083
C6-H18	1.082
C9-H19	1.084
C9-H20	1.086

angle	value (degrees)
N1-C2-O3	124.1
N1-C2-C4	114.0
O3-C2-C4	121.9
C2-C4-C5	109.5
C4-C5-C6	127.4
C5-C6-C7	124.4
C6-C7-O8	125.0
C6-C7-C9	118.1
O8-C7-C9	116.9
C7-C9-N10	111.8
C9-N10-O11	116.5
C9-N10-O12	117.7
O11-N10-O12	125.8

NC(=O)C/C=C/C(=O)Cc1ccccc1:

bond	length (Å)
N1-C2	1.355
C2=O3	1.215
C2-C4	1.529
C4-C5	1.491
C5=C6	1.337
C6-C7	1.479
C7=O8	1.216
C7-C9	1.520
C9-C10	1.511
C10:C11	1.397
C11:C12	1.391
C12:C13	1.392
C13:C14	1.390
C14:C15	1.391
C15:C10	1.394
N1-H16	1.004
N1-H17	1.004
C4-H18	1.090
C4-H19	1.089
C5-H20	1.084
C6-H21	1.084
C9-H22	1.091
C9-H23	1.089
C11-H24	1.083
C12-H25	1.081
C13-H26	1.081
C14-H27	1.081
C15-H28	1.083

angle	value (degrees)
N1-C2-O3	122.9
N1-C2-C4	116.2
O3-C2-C4	120.9
C2-C4-C5	114.1
C4-C5-C6	124.4
C5-C6-C7	124.2
C6-C7-O8	120.1
C6-C7-C9	119.1
O8-C7-C9	120.8
C7-C9-C10	111.8
C9-C10-C11	120.2
C9-C10-C15	121.0
C11-C10-C15	118.7
C10-C11-C12	120.6

NC(=O)C/C=C\C(=O)Cc1ccccc1:

bond	length (Å)
N1-C2	1.353
C2=O3	1.216
C2-C4	1.528
C4-C5	1.497
C5=C6	1.342
C6-C7	1.477
C7=O8	1.221
C7-C9	1.516
C9-C10	1.510
C10:C11	1.396
C11:C12	1.389
C12:C13	1.392
C13:C14	1.389
C14:C15	1.392
C15:C10	1.393
N1-H16	1.003
N1-H17	1.008
C4-H18	1.087
C4-H19	1.087
C5-H20	1.084
C6-H21	1.083
C9-H22	1.088
C9-H23	1.090
C11-H24	1.083
C12-H25	1.081
C13-H26	1.080
C14-H27	1.081
C15-H28	1.083

angle	value (degrees)
N1-C2-O3	124.1
N1-C2-C4	113.8
O3-C2-C4	122.1
C2-C4-C5	109.5
C4-C5-C6	127.1
C5-C6-C7	125.4
C6-C7-O8	123.5
C6-C7-C9	115.9
O8-C7-C9	120.6
C7-C9-C10	109.5
C9-C10-C11	119.7
C9-C10-C15	121.2
C11-C10-C15	119.0
C10-C11-C12	120.5

NCC(=O)/C=C/CBr:

bond	length (Å)
N1-C2	1.446
C2-C3	1.524
C3=O4	1.215
C3-C5	1.480
C5=C6	1.338
C6-C7	1.483
C7-Br8	1.955
N1-H9	1.012
N1-H10	1.012
C2-H11	1.092
C2-H12	1.092
C5-H13	1.084
C6-H14	1.083
C7-H15	1.085
C7-H16	1.084

angle	value (degrees)
N1-C2-C3	115.1
C2-C3-O4	120.9
C2-C3-C5	119.2
O4-C3-C5	119.8
C3-C5-C6	124.4
C5-C6-C7	122.8
C6-C7-Br8	109.6

NCC(=O)/C=C\CBr:

bond	length (Å)
N1-C2	1.443
C2-C3	1.521
C3=O4	1.215
C3-C5	1.484
C5=C6	1.340
C6-C7	1.485
C7-Br8	1.956
N1-H9	1.012
N1-H10	1.012
C2-H11	1.093
C2-H12	1.094
C5-H13	1.083
C6-H14	1.084
C7-H15	1.086
C7-H16	1.080

angle	value (degrees)
N1-C2-C3	116.0
C2-C3-O4	121.2
C2-C3-C5	114.7
O4-C3-C5	124.1
C3-C5-C6	126.4
C5-C6-C7	126.6
C6-C7-Br8	108.4